**Bond dissociation enthalpy by substituent (calculated, gas phase, 298.15 K, machine-learned potential, ±2 kJ/mol)**

substituent	molecule	product	bond dissociation enthalpy (kJ/mol)
formyl	O=CCCCCCC=O	O=CCC[CH]CCC=O + [H]	417
ethyl	CCCCCCCC=O	CCCC[CH]CCC=O + [H]	414
H	CCCCCC=O	CC[CH]CCC=O + [H]	415
ethynyl	C#CCCCCCC=O	C#CCC[CH]CCC=O + [H]	416
methoxycarbonyl	COC(=O)CCCCCC=O	COC(=O)CC[CH]CCC=O + [H]	405

substituent	molecule	product	bond dissociation enthalpy (kJ/mol)
ethyl	CCN1CC(OC(C)=O)CC1=O	CCN1CC(OC(C)=O)[CH]C1=O + [H]	406
vinyl	C=CN1CC(OC(C)=O)CC1=O	C=CN1CC(OC(C)=O)[CH]C1=O + [H]	403
acetyl	CC(=O)OC1CC(=O)N(C(C)=O)C1	CC(=O)OC1[CH]C(=O)N(C(C)=O)C1 + [H]	405
benzyl	CC(=O)OC1CC(=O)N(Cc2ccccc2)C1	CC(=O)OC1[CH]C(=O)N(Cc2ccccc2)C1 + [H]	408
cyclopropyl	CC(=O)OC1CC(=O)N(C2CC2)C1	CC(=O)OC1[CH]C(=O)N(C2CC2)C1 + [H]	407

substituent	molecule	product	bond dissociation enthalpy (kJ/mol)
methylthio	CSCOC(=O)CO	CSCOC(=O)C[O] + [H]	458
bromo	O=C(CO)OCBr	[O]CC(=O)OCBr + [H]	458
acetoxy	CC(=O)OCOC(=O)CO	CC(=O)OCOC(=O)C[O] + [H]	459
phenyl	O=C(CO)OCc1ccccc1	[O]CC(=O)OCc1ccccc1 + [H]	459
cyano	N#CCOC(=O)CO	N#CCOC(=O)C[O] + [H]	458